Computed bonds broken and formed (isolated molecules, 298.15 K, bond dissociation enthalpies in kJ/mol, ±2 kJ/mol):

OC1CC(Br)CO1 + CCl (chloromethane) -> COC1CC(Br)CO1 + Cl (hydrogen chloride); broken O-H in OC1CC(Br)CO1 445.6, C-Cl in CCl (chloromethane) 349.7; formed O-C in COC1CC(Br)CO1 354.8, H-Cl in Cl (hydrogen chloride) 431.1; ΔH 795.3 - 785.9 = 9.4 kJ/mol

OC1CC(F)CO1 + OO (hydrogen peroxide) -> O (water) + OOC1CC(F)CO1; broken H-O in OC1CC(F)CO1 446.7, O-O in OO (hydrogen peroxide) 209.5; formed H-O in O (water) 496.4, O-O in OOC1CC(F)CO1 191.5; ΔH 656.2 - 687.9 = -31.7 kJ/mol

OC1COC(F)C1 + Cl (hydrogen chloride) -> OC1CC(F)OC1Cl + [H][H] (hydrogen); broken C-H in OC1COC(F)C1 402.7, Cl-H in Cl (hydrogen chloride) 431.1; formed C-Cl in OC1CC(F)OC1Cl 347.5, H-H in [H][H] (hydrogen) 435.4; ΔH 833.8 - 782.9 = 50.9 kJ/mol